Reaction energies (computed, isolated molecules, 298.15 K, ±0.02 eV)

reaction	type	ΔH (eV)
OCC=NCC(F)F + C = C=NCC(F)F + CCO	exchange of groups with methane	0.407
OCC=NCC(F)F + C = CC=NCC(F)F + CO	exchange of groups with methane	0.264